Computed conformers (isolated molecules, atoms numbered as in the SMILES, hydrogens last, ±0.1 kcal/mol)

C[S@@](=O)[C@@H](O)/C=C/CN:

conformer  shape                                                                                                                      energy above the lowest (kcal/mol)
1          C1-S2-C4-O5 -71°; S2-C4-O5-H14 -36°; S2-C4-C6-C7 95°; C6-C7-C8-N9 -1°; C7-C8-N9-H19 -58°; hydrogen bond O5-H···O3 2.01 Å   0.00
2          C1-S2-C4-O5 -71°; S2-C4-O5-H14 -36°; S2-C4-C6-C7 97°; C6-C7-C8-N9 126°; C7-C8-N9-H19 174°; hydrogen bond O5-H···O3 2.01 Å  0.18
3          C1-S2-C4-O5 -71°; S2-C4-O5-H14 -36°; S2-C4-C6-C7 101°; C6-C7-C8-N9 10°; C7-C8-N9-H19 72°; hydrogen bond O5-H···O3 2.01 Å   0.25
4          C1-S2-C4-O5 -70°; S2-C4-O5-H14 -36°; S2-C4-C6-C7 97°; C6-C7-C8-N9 119°; C7-C8-N9-H19 -53°; hydrogen bond O5-H···O3 2.01 Å  0.31
5          C1-S2-C4-O5 -73°; S2-C4-O5-H14 -35°; S2-C4-C6-C7 90°; C6-C7-C8-N9 113°; C7-C8-N9-H19 178°; hydrogen bond O5-H···O3 1.99 Å  1.18

C[S@@](=O)[C@@H](O)/C=C\CN:

conformer  shape                                                                                                                        energy above the lowest (kcal/mol)
1          C1-S2-C4-O5 -70°; S2-C4-O5-H14 -38°; S2-C4-C6-C7 83°; C6-C7-C8-N9 131°; C7-C8-N9-H19 175°; hydrogen bond O5-H···O3 2.05 Å    0.00
2          C1-S2-C4-O5 -67°; S2-C4-O5-H14 -41°; S2-C4-C6-C7 77°; C6-C7-C8-N9 -119°; C7-C8-N9-H19 70°; hydrogen bond O5-H···O3 2.10 Å    0.32
3          C1-S2-C4-O5 60°; S2-C4-O5-H14 151°; S2-C4-C6-C7 -114°; C6-C7-C8-N9 -56°; C7-C8-N9-H19 -176°; hydrogen bond O5-H···N9 1.75 Å  0.80
4          C1-S2-C4-O5 -68°; S2-C4-O5-H14 -39°; S2-C4-C6-C7 91°; C6-C7-C8-N9 -33°; C7-C8-N9-H19 -66°; hydrogen bond O5-H···O3 2.04 Å    0.85
5          C1-S2-C4-O5 -67°; S2-C4-O5-H14 -40°; S2-C4-C6-C7 75°; C6-C7-C8-N9 26°; C7-C8-N9-H19 70°; hydrogen bond O5-H···O3 2.08 Å      1.41

C[S@@](=O)[C@H](O)/C=C/CN:

conformer  shape                                                                                                                        energy above the lowest (kcal/mol)
1          C1-S2-C4-O5 -74°; S2-C4-O5-H14 -33°; S2-C4-C6-C7 115°; C6-C7-C8-N9 7°; C7-C8-N9-H19 -175°; hydrogen bond O5-H···O3 1.94 Å    0.00
2          C1-S2-C4-O5 -155°; S2-C4-O5-H14 42°; S2-C4-C6-C7 -109°; C6-C7-C8-N9 123°; C7-C8-N9-H19 174°; hydrogen bond O5-H···O3 2.10 Å  0.70
3          C1-S2-C4-O5 -72°; S2-C4-O5-H14 -35°; S2-C4-C6-C7 -114°; C6-C7-C8-N9 126°; C7-C8-N9-H19 -67°; hydrogen bond O5-H···O3 1.98 Å  0.79
4          C1-S2-C4-O5 -72°; S2-C4-O5-H14 -35°; S2-C4-C6-C7 -114°; C6-C7-C8-N9 -122°; C7-C8-N9-H19 67°; hydrogen bond O5-H···O3 1.98 Å  0.83
5          C1-S2-C4-O5 -161°; S2-C4-O5-H14 46°; S2-C4-C6-C7 106°; C6-C7-C8-N9 -5°; C7-C8-N9-H19 171°; hydrogen bond O5-H···O3 2.20 Å    1.10

Cc1ccc(/C=C/[C@@H]2C[C@@H]2CC(=O)O)cc1:

conformer  shape                                                                                                  energy above the lowest (kcal/mol)
1          C4-C5-C6-C7 -13°; C6-C7-C8-C9 -157°; C9-C10-C11-C12 -150°; C10-C11-C12-O13 -23°; C11-C12-O14-H30 178°  0.00
2          C4-C5-C6-C7 170°; C6-C7-C8-C9 -157°; C9-C10-C11-C12 -151°; C10-C11-C12-O13 -18°; C11-C12-O14-H30 179°  0.01
3          C4-C5-C6-C7 -7°; C6-C7-C8-C9 -17°; C9-C10-C11-C12 85°; C10-C11-C12-O13 6°; C11-C12-O14-H30 -179°       0.56
4          C4-C5-C6-C7 1°; C6-C7-C8-C9 128°; C9-C10-C11-C12 87°; C10-C11-C12-O13 10°; C11-C12-O14-H30 -178°       2.18

Cc1ccc(/C=C/[C@@H]2C[C@H]2CC(=O)O)cc1:

conformer  shape                                                                                                  energy above the lowest (kcal/mol)
1          C4-C5-C6-C7 -166°; C6-C7-C8-C9 -143°; C9-C10-C11-C12 158°; C10-C11-C12-O13 17°; C11-C12-O14-H30 -178°  0.00
2          C4-C5-C6-C7 0°; C6-C7-C8-C9 104°; C9-C10-C11-C12 158°; C10-C11-C12-O13 12°; C11-C12-O14-H30 -178°      0.43
3          C4-C5-C6-C7 162°; C6-C7-C8-C9 -22°; C9-C10-C11-C12 151°; C10-C11-C12-O13 1°; C11-C12-O14-H30 -180°     0.53
4          C4-C5-C6-C7 -164°; C6-C7-C8-C9 -13°; C9-C10-C11-C12 -84°; C10-C11-C12-O13 -9°; C11-C12-O14-H30 179°    1.20
5          C4-C5-C6-C7 -166°; C6-C7-C8-C9 -17°; C9-C10-C11-C12 -76°; C10-C11-C12-O13 110°; C11-C12-O14-H30 178°   1.30

Cc1ccc(/C=C\[C@@H]2C[C@@H]2CC(=O)O)cc1:

conformer  shape                                                                                                   energy above the lowest (kcal/mol)
1          C4-C5-C6-C7 143°; C6-C7-C8-C9 -166°; C9-C10-C11-C12 -155°; C10-C11-C12-O13 -7°; C11-C12-O14-H30 179°    0.00
2          C4-C5-C6-C7 -33°; C6-C7-C8-C9 -170°; C9-C10-C11-C12 -143°; C10-C11-C12-O13 148°; C11-C12-O14-H30 -179°  1.23
3          C4-C5-C6-C7 -35°; C6-C7-C8-C9 -170°; C9-C10-C11-C12 92°; C10-C11-C12-O13 7°; C11-C12-O14-H30 -179°      1.47
4          C4-C5-C6-C7 34°; C6-C7-C8-C9 138°; C9-C10-C11-C12 -178°; C10-C11-C12-O13 -21°; C11-C12-O14-H30 179°     1.77
5          C4-C5-C6-C7 33°; C6-C7-C8-C9 132°; C9-C10-C11-C12 83°; C10-C11-C12-O13 13°; C11-C12-O14-H30 -178°       1.84